Calculated tautomers (isolated molecules, 298.15 K, ±0.016 to 0.03 eV)

tautomer A,tautomer B,ΔH (A to B) (eV),ΔG (A to B) (eV)
CC(=O)COCOCOC(F)(F)F,CC(O)=COCOCOC(F)(F)F,0.306,0.328
CC(=O)COCOCOC(F)(F)F,C=C(O)COCOCOC(F)(F)F,0.505,0.527
CC(=O)ON1CC(N)CC1=O,C=C(O)ON1CC(N)C=C1O,1.899,1.922
CC(=O)ON1CC(N)CC1=O,CC(=O)ON1CC(N)C=C1O,0.795,0.802
CC(=O)ON1CC(N)CC1=O,C=C(O)ON1CC(N)CC1=O,0.987,1.026
CC(=O)Nc1ccc2ccc(NC(C)=O)nc2c1,CC(=O)N=c1ccc2ccc(N=C(C)O)[nH]c-2c1,1.707,1.742
CC(=O)Nc1ccc2ccc(NC(C)=O)nc2c1,C=C(O)N=c1ccc2ccc(NC(C)=O)cc2[nH]1,1.251,1.283
CC(=O)Nc1ccc2ccc(NC(C)=O)nc2c1,C=C(O)Nc1ccc2ccc(=NC(C)=O)cc-2[nH]1,2.304,2.341
CC(=O)Nc1ccc2ccc(NC(C)=O)nc2c1,C=C(O)N=c1ccc2ccc(NC(=C)O)[nH]c-2c1,3.159,3.223
C#CCC=CC(=O)CC(C)C,C#CCC=CC(O)=CC(C)C,0.398,0.391
C#CCC=CC(=O)CC(C)C,C#CC=CC=C(O)CC(C)C,0.166,0.172
C#CCC=CC(=O)CC(C)C,C#CC=CCC(=O)CC(C)C,-0.069,-0.057
C#CCC=CC(=O)CC(C)C,C#CC=CCC(O)=CC(C)C,0.429,0.431
C[Si](C)(C)C=Cc1nn[nH]n1,C[Si](C)(C)C=Cc1nnn[nH]1,0.066,0.061
CNC1CNC(C(=O)OC)C1,CNC1CNC(=C(O)OC)C1,1.072,1.055
C=COC(=O)CC=O,C=COC(=O)C=CO,-0.169,-0.100
O=C(CC(O)CO)C[N+](=O)[O-],[O-][N+](O)=CC(O)=CC(O)CO,0.627,0.640
O=C(CC(O)CO)C[N+](=O)[O-],O=C(C=[N+]([O-])O)CC(O)CO,0.407,0.457
O=C(CC(O)CO)C[N+](=O)[O-],[O-][N+](O)=C=C(O)CC(O)CO,1.936,1.994
O=C(CC(O)CO)C[N+](=O)[O-],O=[N+]([O-])C=C(O)CC(O)CO,0.037,0.113
C[Si](C)(C)CC(N=O)C1CC1,C[Si](C)(C)CC(=NO)C1CC1,-0.869,-0.844
Cc1ccc(CC(=O)C[SiH3])cc1,Cc1ccc(CC(O)=C[SiH3])cc1,0.407,0.406
Cc1ccc(CC(=O)C[SiH3])cc1,Cc1ccc(C=C(O)C[SiH3])cc1,0.385,0.383
CC(=O)Oc1ccnc(OC(C)=O)n1,C=C(O)Oc1ccnc(OC(C)=O)n1,0.871,0.913
CC(=O)Oc1ccnc(OC(C)=O)n1,C=C(O)Oc1ccnc(OC(=C)O)n1,1.744,1.834
CC(=O)Oc1ccnc(OC(C)=O)n1,C=C(O)Oc1nccc(OC(C)=O)n1,0.907,0.956
Nc1ccc(C(=O)O)[nH]1,N=C1C=CC(C(=O)O)N1,0.647,0.658
Nc1ccc(C(=O)O)[nH]1,N=C1CC=C(C(=O)O)N1,0.514,0.501
Nc1ccc(C(=O)O)[nH]1,NC1=NC(C(=O)O)C=C1,0.448,0.461
Nc1ccc(C(=O)O)[nH]1,N=C1C=CC(=C(O)O)N1,1.459,1.403